Calculated dissociation curves (gas phase, molecules kept rigid in the shapes that they have in contact, zero with the same shapes far apart, ±0.004 eV)

N#C/C=C/CS and c1cnc[nH]1, C···C

distance (Å): energy (eV)
- 2.81: -0.230
- 3.01: -0.342
- 3.21: -0.368
- 3.41: -0.352
- 3.61: -0.318
- 3.91: -0.261
- 4.21: -0.208
- 4.71: -0.143
- 5.21: -0.100
- 6.21: -0.053
- 7.21: -0.032
- 9.21: -0.014

S=C=NCCl and CC(=O)O (acetic acid), Cl···H

- 2.02: -0.137
- 2.22: -0.308
- 2.42: -0.346
- 2.62: -0.326
- 2.82: -0.285
- 3.12: -0.220
- 3.42: -0.166
- 3.92: -0.103
- 4.42: -0.064
- 5.42: -0.026
- 6.42: -0.012
- 8.42: -0.004

N (ammonia) and C1CCCC1 (cyclopentane), N···C

- 3.22: -0.021
- 3.42: -0.054
- 3.62: -0.061
- 3.82: -0.057
- 4.02: -0.048
- 4.32: -0.035
- 4.62: -0.025
- 5.12: -0.013
- 5.62: -0.007
- 6.62: -0.003
- 7.62: -0.001
- 9.62: 0.000

OC[C@@H]1O[C@@H]1O and CC(N)=O (acetamide), H···O

- 1.33: -0.229
- 1.53: -0.593
- 1.73: -0.671
- 1.93: -0.629
- 2.13: -0.547
- 2.43: -0.416
- 2.73: -0.308
- 3.23: -0.188
- 3.73: -0.120
- 4.73: -0.054
- 5.73: -0.029
- 7.73: -0.012

CC[C@@H](C)O and c1ccccc1 (benzene), H···C

- 2.06: -0.089
- 2.26: -0.174
- 2.46: -0.194
- 2.66: -0.183
- 2.86: -0.161
- 3.16: -0.126
- 3.46: -0.095
- 3.96: -0.059
- 4.46: -0.038
- 5.46: -0.017
- 6.46: -0.009
- 8.46: -0.003

[SiH3]c1cnco1 and C1CCOC1 (tetrahydrofuran), Si···O

- 2.55: -0.128
- 2.75: -0.243
- 2.95: -0.271
- 3.15: -0.256
- 3.35: -0.224
- 3.65: -0.171
- 3.95: -0.126
- 4.45: -0.074
- 4.95: -0.044
- 5.95: -0.018
- 6.95: -0.010
- 8.95: -0.003